Relaxed molecules: computed positions (Å); atoms in the order of the SMILES, hydrogens last

atom x y z
C1 2.422 -1.985 2.101
C2 1.232 -1.390 2.023
C3 0.194 -1.759 1.005
O4 -0.983 -2.237 1.640
C5 -0.181 -0.571 0.150
C6 0.790 -0.003 -0.677
C7 0.487 1.092 -1.468
C8 -0.798 1.631 -1.435
C9 -1.100 2.843 -2.262
F10 -0.630 3.962 -1.689
F11 -0.535 2.771 -3.474
F12 -2.411 3.021 -2.444
C13 -1.769 1.073 -0.616
C14 -1.460 -0.029 0.175
H15 2.699 -2.769 1.408
H16 3.149 -1.701 2.848
H17 0.953 -0.604 2.715
H18 0.608 -2.535 0.351
H19 -0.720 -2.937 2.243
H20 1.788 -0.419 -0.695
H21 1.239 1.527 -2.110
H22 -2.764 1.493 -0.598
H23 -2.211 -0.474 0.808

SMILES: C=C[C@@H](O)c1ccc(C(F)(F)F)cc1

---

atom x y z
S1 2.625 -0.794 0.849
C2 2.087 0.952 0.590
B3 1.237 0.460 -0.612
C4 -0.234 0.059 -0.431
C5 -1.193 -0.366 -1.309
C6 -2.396 -0.564 -0.572
C7 -2.091 -0.251 0.713
O8 -0.801 0.130 0.828
H9 1.508 -1.195 1.466
H10 2.991 1.509 0.367
H11 1.604 1.325 1.486
H12 1.719 0.394 -1.697
H13 -1.040 -0.517 -2.364
H14 -3.352 -0.893 -0.939
H15 -2.667 -0.249 1.620

SMILES: SCBc1ccco1

---

atom x y z
C1 2.224 2.552 -0.271
C2 1.056 2.258 -0.358
C3 -0.326 1.923 -0.461
C4 -0.826 0.740 -0.076
C5 -0.017 -0.362 0.543
C6 0.014 -0.136 2.044
O7 -0.381 -0.934 2.855
C8 -0.557 -1.751 0.210
C9 -0.524 -2.012 -1.227
C10 -0.481 -2.199 -2.416
H11 3.251 2.812 -0.196
H12 -0.983 2.675 -0.874
H13 -1.890 0.566 -0.179
H14 1.017 -0.262 0.197
H15 0.422 0.843 2.351
H16 -1.579 -1.841 0.583
H17 0.028 -2.503 0.739
H18 -0.445 -2.371 -3.463

SMILES: C#C/C=C\[C@@H](C=O)CC#C

---

atom x y z
F1 -1.519 -0.187 5.255
C2 -1.116 -0.318 3.978
C3 0.147 0.122 3.628
C4 0.559 -0.019 2.309
C5 -0.277 -0.591 1.347
C6 0.140 -0.751 -0.067
C7 1.573 -1.049 -0.429
C8 0.991 0.298 -0.749
C9 0.693 0.665 -2.150
C10 -0.503 1.051 -2.691
C11 -0.414 1.365 -4.075
C12 0.852 1.211 -4.562
S13 1.934 0.686 -3.344
C14 -1.543 -1.019 1.744
C15 -1.974 -0.889 3.059
H16 0.788 0.563 4.378
H17 1.548 0.324 2.036
H18 -0.603 -1.212 -0.704
H19 1.747 -1.723 -1.254
H20 2.282 -1.114 0.383
H21 1.307 1.113 -0.110
H22 -1.413 1.106 -2.112
H23 -1.248 1.683 -4.681
H24 1.202 1.370 -5.568
H25 -2.204 -1.465 1.013
H26 -2.952 -1.221 3.371

SMILES: Fc1ccc([C@@H]2C[C@H]2c2cccs2)cc1

---

atom x y z
N1 -3.131 -0.520 -1.694
C2 -2.463 0.110 -0.993
C3 -1.571 0.903 -0.148
C4 -0.168 1.047 -0.771
O5 0.619 1.912 -0.002
C6 0.432 -0.315 -1.038
C7 1.077 -1.145 -0.209
C8 1.326 -0.923 1.225
O9 0.945 0.011 1.900
O10 2.035 -1.930 1.754
H11 -1.484 0.430 0.830
H12 -1.991 1.898 -0.013
H13 -0.282 1.539 -1.737
H14 0.775 1.475 0.848
H15 0.292 -0.675 -2.051
H16 1.442 -2.088 -0.589
H17 2.147 -1.729 2.691

SMILES: N#CC[C@@H](O)/C=C\C(=O)O

---

atom x y z
N1 -2.373 -1.716 -0.086
C2 -1.864 -0.691 0.088
C3 -1.252 0.587 0.297
C4 0.076 0.752 0.321
C5 1.082 -0.338 0.130
O6 1.997 -0.014 -0.904
H7 -1.925 1.420 0.440
H8 0.472 1.748 0.472
H9 1.683 -0.439 1.033
H10 0.586 -1.293 -0.054
H11 1.519 -0.016 -1.736

SMILES: N#C/C=C\CO

---

atom x y z
C1 -2.416 -0.279 -0.825
C2 -1.826 0.901 -1.018
C3 -0.524 1.330 -0.386
N4 -0.027 0.376 0.585
C5 -0.596 0.320 1.832
C6 -0.602 -0.731 2.681
C7 -0.091 -2.051 2.423
C8 -0.051 -3.182 3.186
C9 0.557 -4.198 2.387
C10 0.847 -3.624 1.196
O11 0.462 -2.314 1.194
C12 0.578 1.663 -1.425
C13 0.037 2.657 -2.452
C14 1.041 0.398 -2.145
C15 1.760 2.304 -0.700
H16 -1.988 -1.033 -0.179
H17 -3.353 -0.513 -1.309
H18 -2.310 1.629 -1.658
H19 -0.717 2.260 0.162
H20 0.258 -0.515 0.212
H21 -1.046 1.250 2.156
H22 -1.037 -0.583 3.658
H23 -0.416 -3.270 4.194
H24 0.752 -5.219 2.661
H25 1.302 -3.980 0.292
H26 -0.415 3.523 -1.963
H27 0.853 3.017 -3.080
H28 -0.708 2.205 -3.106
H29 0.203 -0.127 -2.603
H30 1.748 0.661 -2.935
H31 1.553 -0.286 -1.468
H32 2.148 1.645 0.074
H33 2.561 2.520 -1.407
H34 1.460 3.243 -0.231

SMILES: C=C[C@@H](N/C=C\c1ccco1)C(C)(C)C

---

atom x y z
O1 2.046 0.525 -0.824
C2 1.314 1.484 -0.735
C3 -0.181 1.371 -0.688
S4 -1.011 2.721 -0.341
C5 -0.793 0.021 -0.904
C6 -1.093 -0.699 0.420
C7 0.145 -1.007 1.248
O8 1.055 -1.851 0.572
H9 1.700 2.511 -0.664
H10 -1.723 0.152 -1.452
H11 -0.115 -0.590 -1.500
H12 -1.779 -0.086 1.009
H13 -1.598 -1.636 0.185
H14 0.636 -0.080 1.564
H15 -0.154 -1.534 2.153
H16 1.554 -1.303 -0.042

SMILES: O=CC(=S)CCCO